Computed isomers (gas phase, 298.15 K):

C9H14O (±0.8 kJ/mol):

isomer	ΔH relative to the lowest isomer listed (kJ/mol)
C=C(C)[C@@H]1CC[C@H]1[C@@H]1CO1	0.0
C=C(C)[C@@H]1CC[C@H]1[C@H]1CO1	1.9
C=C(C)[C@@H]1CC[C@@H]1[C@H]1CO1	6.6
C=C(C)[C@@H]1CC[C@@H]1[C@@H]1CO1	8.7

C11H7NS (±2 kJ/mol):

isomer	ΔH relative to the lowest isomer listed (kJ/mol)
c1ccc2cc3scnc3cc2c1	0.0
2-(4-cyanophenyl)thiophene (N#Cc1ccc(-c2cccs2)cc1)	70.3
C#Cc1nc(-c2ccccc2)cs1	211.7

C8H10O4S (±1 kJ/mol):

isomer	ΔH relative to the lowest isomer listed (kJ/mol)
C[S@@](=O)[C@@H](O)C(=O)Cc1ccco1	0.0
C[S@@](=O)[C@H](O)C(=O)Cc1ccco1	0.2

C4H5F3N2O3 (±2 kJ/mol):

isomer	ΔH relative to the lowest isomer listed (kJ/mol)
COC(=O)NC(=O)NC(F)(F)F	0.0
N/C=N\OC(=O)COC(F)(F)F	254.6
O=C(NOC(F)(F)F)N[C@@H]1CO1	337.6
O=C(C[N+](=O)[O-])NCC(F)(F)F	343.3

C5H6FNO2 (±0.8 kJ/mol):

isomer	ΔH relative to the lowest isomer listed (kJ/mol)
CC(=O)O/N=C/C=C\F	0.0
CC(=O)O/N=C\C=C/F	0.4
CC(=O)O/N=C/C=C/F	0.8
CC(=O)O/N=C\C=C\F	1.9

C10H12N2O3 (±1 kJ/mol):

isomer	ΔH relative to the lowest isomer listed (kJ/mol)
COC(=O)c1ccc(CN)c(/C=N/O)c1	0.0
COC(=O)c1ccc(CN)c(/C=N\O)c1	11.9

C9H4FNO (±2 kJ/mol):

isomer	ΔH relative to the lowest isomer listed (kJ/mol)
N#Cc1ccc2cc(F)oc2c1	0.0
N#Cc1cc2ccc(F)cc2o1	7.2

C12H17N3S (±1.1 kJ/mol):

isomer	ΔH relative to the lowest isomer listed (kJ/mol)
CN(c1ccccc1)[C@@H]1N[C@H]2NCC[C@H]2S1	0.0
CN(c1ccccc1)[C@@H]1N[C@@H]2NCC[C@@H]2S1	4.1
CN(c1ccccc1)[C@@H]1N[C@@H]2NCC[C@H]2S1	42.2
CN(c1ccccc1)[C@@H]1N[C@H]2NCC[C@@H]2S1	45.2